## Isomers, calculated (isolated molecules, 298.15 K)

### C5H8OS (±0.007 eV)

{"isomer": "CS/C(C)=C\\C=O", "enthalpy_above_the_lowest_of_these_ev": 0.000}
{"isomer": "CS/C(C)=C/C=O", "enthalpy_above_the_lowest_of_these_ev": 0.029}

### C6H12N4O3 (±0.02 eV)

{"isomer": "CC(=O)NCNC(=O)NCC(N)=O", "enthalpy_above_the_lowest_of_these_ev": 0.000}
{"isomer": "CC(=O)NCNC(=O)[C@@H](N)C(N)=O", "enthalpy_above_the_lowest_of_these_ev": 0.112}
{"isomer": "CC(=O)N[C@@H](N)C(=O)NCC(N)=O", "enthalpy_above_the_lowest_of_these_ev": 0.167}
{"isomer": "NN[C@@]1(C(=O)O)NCCCN1C=O", "enthalpy_above_the_lowest_of_these_ev": 2.401}
{"isomer": "N[C@@]1(O)N[C@@H]1C(=O)N[C@H]1CNCO1", "enthalpy_above_the_lowest_of_these_ev": 2.723}
{"isomer": "CC(=O)N[C@@H]1NCC[C@H]([N+](=O)[O-])N1", "enthalpy_above_the_lowest_of_these_ev": 3.988}
{"isomer": "CCOCCOc1nnnn1CO", "enthalpy_above_the_lowest_of_these_ev": 4.141}
{"isomer": "CC(=O)NN1CCN([N+](=O)[O-])CC1", "enthalpy_above_the_lowest_of_these_ev": 5.770}

### C6H10N2OS2 (±0.02 eV)

{"isomer": "CC(=O)N[C@@H]1N[C@@H]2SC[C@@H]2S1", "enthalpy_above_the_lowest_of_these_ev": 0.000}
{"isomer": "CC(C)(NO)c1nscc1S", "enthalpy_above_the_lowest_of_these_ev": 1.474}